Computed electron affinities of radicals (gas phase, 298.15 K, machine-learned potential, ±0.5 kcal/mol)

| radical | anion | electron affinity (kcal/mol) |
| --- | --- | --- |
| [C]#CCC(=O)N(C)CF | [C-]#CCC(=O)N(C)CF | 78.9 |
| C#C[CH]C(=O)N(C)CF | C#C[CH-]C(=O)N(C)CF | 50.2 |